Conformers of CS(=O)(=O)[C@@]1(/C=C(\F)[N+](=O)[O-])C[C@@H](NO)CCN1, computed (gas phase, atoms numbered as in the SMILES, hydrogens last, from a machine-learned potential, ±0.004 eV):

conformer  shape                                                                                                                                                             relative energy (eV)
1          C1-S2-C5-C6 -175°; S2-C5-C6-C7 -94°; C6-C7-N9-O10 179°; C12-C13-N14-O15 -168°; C13-N14-O15-H27 -126°; S2 on C5 equatorial; C6 on C5 axial; N14 on C13 equatorial  0.000
2          C1-S2-C5-C6 59°; S2-C5-C6-C7 -98°; C6-C7-N9-O10 1°; C12-C13-N14-O15 -74°; C13-N14-O15-H27 126°; S2 on C5 equatorial; C6 on C5 axial; N14 on C13 equatorial        0.007
3          C1-S2-C5-C6 179°; S2-C5-C6-C7 99°; C6-C7-N9-O10 -1°; C12-C13-N14-O15 -75°; C13-N14-O15-H27 127°; S2 on C5 equatorial; C6 on C5 axial; N14 on C13 equatorial       0.032
4          C1-S2-C5-C6 59°; S2-C5-C6-C7 -98°; C6-C7-N9-O10 -178°; C12-C13-N14-O15 71°; C13-N14-O15-H27 -125°; S2 on C5 equatorial; C6 on C5 axial; N14 on C13 equatorial     0.036
5          C1-S2-C5-C6 178°; S2-C5-C6-C7 102°; C6-C7-N9-O10 -2°; C12-C13-N14-O15 71°; C13-N14-O15-H27 -129°; S2 on C5 equatorial; C6 on C5 axial; N14 on C13 equatorial      0.053